Electron affinities of radicals (calculated, isolated molecules, 298.15 K, ±0.5 kcal/mol):

radical,anion,electron affinity (kcal/mol)
Cc1cccc(C[NH])c1,Cc1cccc(C[NH-])c1,23.4
[NH]C=Cc1ccccc1,[NH-]C=Cc1ccccc1,38.6